Computed geometry (isolated molecules, Å, at the energy minimum)

33
C10H19NO2S
C 1.867 -1.475 1.022
H -2.196 -1.623 -0.325
H -2.264 1.897 1.315
C -1.860 -0.720 0.187
C 2.182 -0.057 1.474
H -0.440 1.957 -1.131
H 2.259 -2.184 1.753
C -2.680 0.490 -0.270
H 2.410 -0.685 -1.670
O -0.930 -0.140 -2.518
H -0.233 2.876 0.361
H 0.137 -2.660 0.464
C 1.601 -0.202 -2.202
C 0.363 -1.680 0.877
H 1.802 1.846 0.844
H 1.645 -0.430 -3.266
H -2.657 2.644 -0.223
H -0.249 0.743 1.647
H -2.034 -0.885 1.254
O 0.109 -2.300 -1.903
S 0.031 -0.873 -1.737
C 0.103 0.776 0.598
C -2.114 1.816 0.234
C -0.620 1.941 -0.055
H -0.089 -1.626 1.872
H 3.258 0.116 1.475
N 1.552 0.904 0.570
H -3.700 0.367 0.099
C -0.327 -0.589 0.045
H -2.725 0.508 -1.354
H 1.609 0.866 -2.026
H 1.820 0.071 2.506
H 2.372 -1.689 0.081
SMILES: CS(=O)(=O)[C@]12CCCC[C@@H]1NCCC2

26
C9H14FNO
H 0.452 -1.823 -2.091
F -1.701 1.534 2.637
C 0.815 0.334 -2.199
H 0.362 1.064 1.280
C -1.511 0.342 1.934
H -2.795 1.381 0.567
H -1.479 -1.708 -0.630
H -1.920 -0.445 2.570
N 2.225 0.197 -0.336
C -0.761 -0.890 -0.504
C 1.408 -0.996 -0.224
C -2.287 0.421 0.610
C -0.029 0.139 1.702
C 0.165 -1.012 0.730
H 2.038 -1.878 -0.119
O -1.447 0.345 -0.526
H -3.035 -0.379 0.562
C 1.519 1.190 -1.150
H -0.056 0.833 -2.618
H 2.234 1.885 -1.588
H 0.476 -0.034 2.651
C 0.454 -0.945 -1.451
H 0.059 -1.972 1.237
H 0.773 1.766 -0.593
H 1.507 0.092 -3.005
H 2.534 0.558 0.556
SMILES: F[C@H]1CO[C@H]2[C@H]3CCN[C@H]3[C@H]2C1